Enthalpies of isomers, computed (isolated molecules, 298.15 K)

C7H16N2O2 (±0.5 kcal/mol)

isomer	ΔH relative to the lowest isomer listed (kcal/mol)
ON[C@H]1CCCN[C@H](O)CC1	42.0
COCC(=O)N(C)CN(C)C	22.5
CN(C)CC(=O)N(C)CCO	9.6
CCCOC(=O)[C@H](N)N(C)C	3.8
CC[C@H](N)C(=O)NCCOC	0.0

C8H10ClNO (±0.2 kcal/mol)

isomer	ΔH relative to the lowest isomer listed (kcal/mol)
NC(=O)[C@@H]1C=C[C@@H](CCl)C=C1	1.3
NC(=O)[C@@H]1C=C[C@H](CCl)C=C1	0.0

C7H14N2O2 (±0.2 kcal/mol)

isomer	ΔH relative to the lowest isomer listed (kcal/mol)
ON[C@H]1C[C@@H]2NCC[C@H]2CO1	3.0
ON[C@H]1C[C@H]2NCC[C@@H]2CO1	1.5
ON[C@H]1C[C@@H]2NCC[C@@H]2CO1	0.9
ON[C@H]1C[C@H]2NCC[C@H]2CO1	0.0

C4H4N2O (±0.3 kcal/mol)

isomer	ΔH relative to the lowest isomer listed (kcal/mol)
O=Cc1ccn[nH]1	20.9
N#C[C@H]1CC(=O)N1	20.6
O=Cc1cnc[nH]1	7.7
Oc1ncccn1	0.4
Oc1ccncn1	0.0

C18H26FNO3 (±0.3 kcal/mol)

isomer	ΔH relative to the lowest isomer listed (kcal/mol)
CO[C@]12CCC[C@H]([C@H](O)c3ccccc3)[C@H]1[C@@H](F)C[C@@H](CN)O2	6.2
CO[C@]12CCC[C@H]([C@@H](O)c3ccccc3)[C@@H]1[C@@H](F)C[C@H](CN)O2	3.0
CO[C@]12CCC[C@H]([C@@H](O)c3ccccc3)[C@@H]1[C@H](F)C[C@@H](CN)O2	1.6
CO[C@]12CCC[C@H]([C@@H](O)c3ccccc3)[C@@H]1[C@@H](F)C[C@@H](CN)O2	0.0

C11H9F2NO2 (±0.3 kcal/mol)

isomer	ΔH relative to the lowest isomer listed (kcal/mol)
C=C(/C=C\c1ccc([N+](=O)[O-])cc1)C(F)F	4.0
C=C(/C=C/c1ccc([N+](=O)[O-])cc1)C(F)F	0.0

C6H11F2NO2 (±0.5 kcal/mol)

isomer	ΔH relative to the lowest isomer listed (kcal/mol)
N=C(CCCO)OCC(F)F	19.5
CN(CC(F)F)C(=O)CCO	6.8
CN(C)C[C@H](C(=O)O)C(F)F	5.4
CC(=O)O[C@H](CN)CC(F)F	0.4
CC(=O)C[C@](N)(O)CC(F)F	0.0

C11H12O3S (±0.2 kcal/mol)

isomer	ΔH relative to the lowest isomer listed (kcal/mol)
C[S@](=O)/C=C\C(=O)OCc1ccccc1	2.2
C[S@](=O)/C=C/C(=O)OCc1ccccc1	0.0